**Electron affinities of radicals (calculated, isolated molecules, 298.15 K, ±1.9 kJ/mol)**

radical: anion; electron affinity (kJ/mol)
CC=C[CH]C(=O)OO: CC=C[CH-]C(=O)OO; 203.3
CC=CCC(=O)O[O]: CC=CCC(=O)O[O-]; 238.2